Geometry, calculated (gas phase, Å, at the energy minimum)

CN(C)[C@H]1C(=O)NC(=O)[C@@H]1[Si](C)(C)C, C9H18N2O2Si

32
CN(C)[C@H]1C(=O)NC(=O)[C@@H]1[Si](C)(C)C
C -2.836 -1.089 -0.269
H -0.787 -0.066 1.412
H -0.441 -2.879 -1.748
C 2.367 1.488 -0.410
H 2.210 -1.713 0.208
H 1.252 0.928 3.410
C -0.293 0.373 0.544
C -1.460 -2.526 -1.596
C -0.893 1.719 0.253
H 1.727 -1.734 1.904
H 2.741 1.677 2.834
H 2.223 0.991 -1.371
C 1.694 1.492 2.588
N -1.478 -1.554 -0.510
N -1.208 1.751 -1.102
H -3.451 -1.939 0.019
H -3.289 -0.625 -1.157
H 1.177 2.449 2.522
O -1.059 2.648 1.006
Si 1.548 0.559 0.987
H -1.586 2.571 -1.550
C 2.259 -1.158 1.146
H -1.832 -2.116 -2.542
H 3.308 -1.104 1.442
H -2.853 -0.369 0.548
H 3.441 1.570 -0.241
H 0.385 -0.921 -1.104
C -0.530 -0.468 -0.720
O -1.217 0.364 -2.935
H 1.967 2.500 -0.493
H -2.079 -3.375 -1.311
C -1.006 0.557 -1.762

Rotational constants (GHz): 0.854, 0.480, 0.414

C[Si](C)(C)C[C@](O)(C#N)[C@H]1CO1, C8H15NO2Si

27
C[Si](C)(C)C[C@](O)(C#N)[C@H]1CO1
H 0.791 4.157 -1.991
H -0.887 1.293 0.536
H -2.550 -1.977 2.265
H -0.117 1.858 -2.438
C -0.999 -2.528 -0.539
N 2.440 1.474 1.204
O 1.929 2.383 -2.275
H 1.597 -1.661 1.241
H -2.228 -0.265 2.528
H -3.196 -0.782 1.146
H -0.108 -2.622 -1.159
H 1.678 3.531 -0.502
H -1.321 0.504 -0.971
Si -0.779 -1.181 0.730
C 1.211 3.317 -1.454
H -1.846 -2.318 -1.194
H 0.510 -2.478 2.364
C 0.682 1.983 -1.715
C 0.684 -1.546 1.824
H -1.185 -3.488 -0.054
C 1.714 1.176 0.355
C -0.598 0.493 -0.150
H 2.042 -0.048 -1.903
O 1.243 -0.311 -1.433
H 0.855 -0.758 2.559
C -2.331 -1.034 1.762
C 0.769 0.829 -0.735

Rotational constants (GHz): 1.430, 0.492, 0.459

C[Si](C)(C)C[C@](O)(C#N)[C@@H]1CO1, C8H15NO2Si

27
C[Si](C)(C)C[C@](O)(C#N)[C@@H]1CO1
C -0.520 0.253 -1.312
H 2.407 -2.151 1.238
C -0.845 -2.059 1.274
H -0.472 3.015 -1.491
N -1.414 -2.057 -2.238
H -2.169 1.232 -1.168
H -0.940 -2.483 2.275
H 2.004 -1.702 2.893
C 0.708 0.021 -0.439
Si 0.408 -0.681 1.300
C 2.065 -1.330 1.870
H -1.110 1.091 2.109
H -0.260 0.321 3.455
C -0.177 1.102 -2.528
C -1.034 -1.049 -1.818
H 1.397 -0.638 -0.974
O -1.275 1.830 -3.070
H 1.216 0.984 -0.323
H 2.828 -0.550 1.847
H -1.827 -1.697 0.968
H -0.559 -2.861 0.594
C -0.151 0.689 2.434
H 0.571 1.507 2.451
O -1.513 0.893 -0.544
H 0.463 0.624 -3.260
H 0.404 3.139 -3.110
C -0.205 2.555 -2.433

Rotational constants (GHz): 1.273, 0.534, 0.461

CN(C)[C@H](Cc1cccc([Si](C)(C)CN)c1CN)c1nnns1, C15H26N6SSi

49
CN(C)[C@H](Cc1cccc([Si](C)(C)CN)c1CN)c1nnns1
H 0.734 0.613 -2.456
H 3.031 0.302 2.198
H 2.047 -0.788 0.430
C 1.104 2.284 3.643
C -2.603 0.142 0.117
H -2.408 -1.253 -2.210
H 3.061 -0.244 3.859
H 0.939 -0.283 5.629
C -0.549 0.813 -4.115
H 1.846 2.412 4.434
C -0.293 0.338 -2.699
H -2.253 1.044 -2.193
H 1.036 1.711 -0.710
C -0.289 0.635 0.592
H 0.521 -1.724 -4.429
N -1.686 1.294 -5.947
N -1.744 0.897 -4.653
H -0.959 2.126 -1.765
H 1.768 -2.244 2.945
N 2.397 -1.678 2.392
C 0.175 -0.347 4.852
H 1.678 1.454 0.883
C 1.094 0.979 0.097
N -0.516 1.519 -6.413
H -0.059 -1.403 4.702
C -1.648 -1.709 -2.838
C 0.691 -1.777 -3.344
C -2.803 -0.256 1.430
H 0.721 -2.827 -3.060
H -3.431 0.120 -0.580
H -3.776 -0.604 1.750
C 2.489 -0.311 2.923
Si 0.810 0.472 3.293
H 3.299 -2.136 2.418
N 1.831 -0.202 -0.374
C -1.750 -0.185 2.332
H 1.187 -0.768 -0.922
H -1.926 -0.479 3.358
N -0.348 -1.114 -2.570
H 1.458 2.821 2.762
H -1.593 -2.767 -2.587
H 1.660 -1.331 -3.119
H 0.180 2.761 3.971
H -0.722 0.140 5.234
C -1.257 1.074 -1.753
H -1.955 -1.612 -3.886
C -0.484 0.267 1.939
S 0.650 1.238 -5.239
C -1.355 0.585 -0.323

Rotational constants (GHz): 0.472, 0.112, 0.106

[SiH3]c1cccc(Br)c1, C6H7BrSi

15
[SiH3]c1cccc(Br)c1
C -0.289 1.213 0.037
C 0.419 1.448 1.210
C -0.329 -0.062 -0.536
H -1.411 0.880 -2.857
Br 2.005 -2.267 2.099
H 0.371 -2.098 -0.323
C 1.071 -0.851 1.264
Si -1.307 -0.378 -2.093
H -0.811 2.034 -0.438
H 1.663 0.586 2.743
H -2.668 -0.851 -1.771
C 1.106 0.414 1.834
H -0.631 -1.409 -2.903
H 0.442 2.440 1.641
C 0.368 -1.100 0.093

Rotational constants (GHz): 2.471, 0.570, 0.465

CNc1ccc[nH]1, C5H8N2

15
CNc1ccc[nH]1
N 0.627 1.443 -0.232
C 0.251 0.145 -0.025
C -0.490 2.223 -0.441
H 1.908 -0.878 -0.475
H -2.607 1.711 -0.500
H 1.514 -2.815 0.765
H -0.405 3.278 -0.624
H -1.718 -0.808 -0.003
H 0.062 -2.547 -0.218
H 0.088 -2.066 1.484
C -1.584 1.405 -0.368
H 1.561 1.783 -0.100
N 1.224 -0.819 0.267
C 0.688 -2.134 0.579
C -1.119 0.079 -0.107

Rotational constants (GHz): 7.281, 2.006, 1.596